Relaxed molecules: calculated positions (Å); atoms in no particular order

14
C6H5FOS
C 0.233 0.173 0.209
C 2.252 -0.453 -0.515
C -0.954 0.708 0.829
C -2.248 0.213 0.230
H 3.314 -0.565 -0.639
H -2.300 -0.873 0.328
H -2.279 0.465 -0.830
C 1.570 0.354 0.435
S -0.895 1.757 2.071
H 1.988 0.989 1.194
O 0.054 -0.703 -0.831
C 1.287 -1.068 -1.252
F -3.340 0.761 0.843
H 1.319 -1.759 -2.072

Bonds of each atom but hydrogen, with their lengths:
C1: C3 1.442, C8 1.368, O11 1.372
C2: H5 1.075, C8 1.421, C12 1.361
C3: C1 1.442, C4 1.509, S9 1.627
C4: C3 1.509, H6 1.092, H7 1.090, F13 1.367
C8: C1 1.368, C2 1.421, H10 1.074
S9: C3 1.627
O11: C1 1.372, C12 1.353
C12: C2 1.361, O11 1.353, H14 1.073
F13: C4 1.367

Double bond: C3=S9
Aromatic bonds: C1:C8, C1:O11, C2:C8, C2:C12, O11:C12

SMILES: FCC(=S)c1ccco1

Atoms in the order of the SMILES: F13, C4, C3, S9, C1, C8, C2, C12, O11


24
C11H10O3
H 0.760 2.173 -2.717
H -1.364 -1.026 -2.084
H 2.575 0.741 0.245
H 1.321 -3.787 0.821
C 0.438 -2.345 2.278
C -2.600 1.405 -0.278
C 1.254 2.017 -1.742
C 1.144 -0.617 1.047
C 0.472 -0.914 2.187
C 1.088 -2.804 1.184
H -3.229 2.091 0.261
O 1.527 -1.767 0.417
O -1.264 1.652 -0.217
H -3.816 -0.113 -1.243
H 1.160 -0.085 -1.639
C 1.495 0.651 0.364
O 2.057 2.808 -1.317
H 0.053 -0.200 2.873
C -2.849 0.309 -1.031
H 1.171 1.486 0.983
C -0.649 0.680 -0.951
H -0.006 -2.943 3.052
C 0.835 0.753 -1.014
C -1.571 -0.165 -1.473

Bonds of each atom but hydrogen, with their lengths:
C5: C9 1.434, C10 1.353, H22 1.074
C6: H11 1.076, O13 1.360, C19 1.353
C7: H1 1.104, O17 1.205, C23 1.518
C8: C9 1.356, O12 1.366, C16 1.482
C9: C5 1.434, C8 1.356, H18 1.075
C10: H4 1.073, C5 1.353, O12 1.362
O12: C8 1.366, C10 1.362
O13: C6 1.360, C21 1.364
C16: H3 1.090, C8 1.482, H20 1.089, C23 1.531
O17: C7 1.205
C19: C6 1.353, H14 1.076, C24 1.433
C21: O13 1.364, C23 1.487, C24 1.355
C23: C7 1.518, H15 1.095, C16 1.531, C21 1.487
C24: H2 1.076, C19 1.433, C21 1.355

Double bond: C7=O17
Aromatic bonds: C5:C9, C5:C10, C6:O13, C6:C19, C8:C9, C8:O12, C10:O12, O13:C21, C19:C24, C21:C24

SMILES: O=C[C@@H](Cc1ccco1)c1ccco1

Atoms in the order of the SMILES: O17, C7, C23, C16, C8, C9, C5, C10, O12, C21, C24, C19, C6, O13


19
C7H7NO4
H -0.224 2.596 -0.366
C -0.530 1.586 -0.636
H -0.727 0.920 1.394
C 0.112 1.200 -1.891
C -0.147 0.651 0.508
O 1.819 -0.442 1.223
C 0.652 0.830 -2.903
C 1.322 0.776 0.889
O -1.664 -2.600 0.790
H -0.128 -1.070 -0.798
O -2.572 -0.634 0.625
C 0.810 -1.452 1.131
H 1.130 0.536 -3.804
N -1.620 -1.395 0.593
C -0.279 -0.833 0.255
H -1.612 1.579 -0.755
O 1.976 1.771 0.917
H 1.256 -2.342 0.703
H 0.429 -1.678 2.126

Bonds of each atom but hydrogen, with their lengths:
C2: H1 1.089, C4 1.462, C5 1.526, H16 1.089
C4: C2 1.462, C7 1.205
C5: C2 1.526, H3 1.093, C8 1.523, C15 1.511
O6: C8 1.357, C12 1.431
C7: C4 1.205, H13 1.061
C8: C5 1.523, O6 1.357, O17 1.191
O9: N14 1.222
O11: N14 1.219
C12: O6 1.431, C15 1.529, H18 1.084, H19 1.089
N14: O9 1.222, O11 1.219, C15 1.493
C15: C5 1.511, H10 1.090, C12 1.529, N14 1.493
O17: C8 1.191

Double bonds: C8=O17, O11=N14
Triple bond: C4#C7

SMILES: C#CC[C@@H]1C(=O)OC[C@H]1[N+](=O)[O-]

Atoms in the order of the SMILES: C7, C4, C2, C5, C8, O17, O6, C12, C15, N14, O11, O9


15
C4H7ClO2S
C 0.436 -0.010 0.217
H -1.661 2.426 1.337
H 1.153 -2.716 -0.032
H 0.774 -3.034 -1.748
S 0.996 -0.728 -1.342
H 1.147 -0.085 1.032
C -0.617 2.192 1.148
H -0.871 1.349 -0.853
O -0.927 -0.223 0.552
Cl 0.119 1.794 2.715
C 0.555 -2.407 -0.889
O 0.040 -0.299 -2.388
H -0.508 -2.423 -0.656
C -0.520 1.086 0.141
H -0.116 3.078 0.766

Bonds of each atom but hydrogen, with their lengths:
C1: S5 1.805, H6 1.084, O9 1.420, C14 1.456
S5: C1 1.805, C11 1.794, O12 1.481
C7: H2 1.086, Cl10 1.776, C14 1.499, H15 1.087
O9: C1 1.420, C14 1.431
Cl10: C7 1.776
C11: H3 1.090, H4 1.086, S5 1.794, H13 1.088
O12: S5 1.481
C14: C1 1.456, C7 1.499, H8 1.086, O9 1.431

Double bond: S5=O12

SMILES: C[S@@](=O)[C@@H]1O[C@H]1CCl

Atoms in the order of the SMILES: C11, S5, O12, C1, O9, C14, C7, Cl10